Geometry and vibrations (computed, isolated molecules, Å, at the energy minimum)

CN(C)C/C=C/Cc1ccccc1, C12H17N

Harmonic vibrations (cm^-1): 19, 26, 47, 92, 102, 173, 226, 256, 260, 289, 320, 349, 386, 397, 410, 454, 501, 557, 584, 629, 711, 761, 782, 849, 859, 885, 914, 929, 974, 987, 998, 1004, 1019, 1048, 1050, 1068, 1088, 1102, 1121, 1128, 1167, 1174, 1198, 1207, 1219, 1227, 1278, 1306, 1311, 1323, 1337, 1358, 1364, 1402, 1441, 1469, 1483, 1489, 1490, 1492, 1504, 1506, 1518, 1532, 1633, 1653, 1723, 2919, 2931, 2938, 3036, 3051, 3075, 3083, 3083, 3124, 3133, 3133, 3143, 3168, 3170, 3185, 3194, 3206
Zero-point energy: 165.4 kcal/mol
Entropy at 298.15 K (vibrations below 60 cm^-1 counted as 60): 477.5 J/(mol K)
Rotational constants (GHz): 1.723, 0.335, 0.298

30
CN(C)C/C=C/Cc1ccccc1
C 2.6739 -1.2356 1.9177
H 4.7600 -0.8313 2.2189
N -2.4230 0.6452 -1.7982
H -0.5936 -1.3667 2.2523
C 2.3200 1.5117 2.0762
H 4.4472 1.6192 2.3655
H -0.5356 1.2350 -2.5791
C -1.2580 1.5123 -1.7941
H 2.1756 2.5813 2.1380
C -2.0412 -0.7390 -1.5455
H 0.3508 -1.6725 -0.6648
C 1.3928 -0.7060 1.7898
H 2.8137 -2.3075 1.8572
C -3.1090 0.7464 -3.0727
H -2.9330 -1.3516 -1.6967
H -2.2136 -0.6492 0.6463
H -1.2805 -1.0838 -2.2672
C 3.7717 -0.4038 2.1226
H -2.4671 0.4459 -3.9162
H -3.9910 0.1082 -3.0680
C -0.3286 -1.4164 0.1434
C 0.1981 -1.5947 1.5364
H 0.4909 -2.6345 1.6944
H -0.7511 1.4557 -0.8334
H -3.4270 1.7746 -3.2373
C -1.5353 -0.9346 -0.1522
H 0.2379 1.1010 1.7594
C 1.2292 0.6782 1.8670
H -1.5713 2.5410 -1.9639
C 3.5970 0.9717 2.2043

CN(C)C/C=C\Cc1ccccc1, C12H17N

Harmonic vibrations (cm^-1): 28, 44, 49, 78, 98, 190, 220, 266, 283, 291, 347, 379, 390, 410, 412, 469, 502, 599, 627, 630, 714, 729, 763, 840, 866, 877, 910, 937, 972, 994, 999, 1003, 1011, 1018, 1051, 1058, 1067, 1088, 1109, 1124, 1170, 1177, 1199, 1207, 1220, 1228, 1273, 1302, 1317, 1322, 1335, 1366, 1389, 1437, 1440, 1468, 1481, 1489, 1492, 1498, 1506, 1513, 1518, 1532, 1632, 1652, 1704, 2929, 2934, 2941, 3038, 3060, 3073, 3078, 3104, 3121, 3126, 3143, 3166, 3168, 3168, 3182, 3191, 3204
Zero-point energy: 165.7 kcal/mol
Entropy at 298.15 K (vibrations below 60 cm^-1 counted as 60): 474.3 J/(mol K)
Rotational constants (GHz): 1.455, 0.445, 0.381

30
CN(C)C/C=C\Cc1ccccc1
C 1.4706 0.3086 2.2997
C -1.7493 2.3758 -0.6852
C -2.9545 2.3669 -1.3825
C -0.6612 -1.8556 0.0732
H 3.4041 1.2862 0.8390
H -2.8616 -0.8156 -2.5430
H 2.0524 -0.1696 3.1040
H -4.2859 1.2002 -2.5962
C -0.9512 1.2389 -0.6508
H -1.6644 -2.2083 0.2882
H -0.0134 1.2321 -0.1081
H 0.5578 -0.8907 -1.3939
H -0.7763 -1.8404 -2.0533
H 0.0163 -2.5232 1.9219
C 0.2876 -2.0302 0.9963
H -1.4321 3.2714 -0.1685
C -3.3536 1.2152 -2.0488
C -2.5505 0.0782 -2.0169
H 3.5739 -0.0977 -0.2481
H 2.0993 -1.8675 -0.1345
H 2.3382 -2.1144 1.5919
C 1.7182 -1.5864 0.8488
C -1.3450 0.0784 -1.3198
C 3.2783 0.2079 0.7548
H 1.6056 1.3867 2.3743
N 1.8882 -0.1407 0.9833
H 0.4170 0.0814 2.4506
H -3.5755 3.2513 -1.4070
C -0.4866 -1.1626 -1.2470
H 3.9537 -0.2765 1.4775